Calculated conformers (isolated molecules, atoms numbered as in the SMILES, hydrogens last, machine-learned potential, ±0.004 eV):

CC/C=C/[C@@H](C=O)c1ccc(F)cc1:

conformer: shape | ΔE (eV)
- 1: C1-C2-C3-C4 0°; C3-C4-C5-C6 -137°; C4-C5-C6-O7 2°; C4-C5-C8-C9 107° | 0.000
- 2: C1-C2-C3-C4 120°; C3-C4-C5-C6 123°; C4-C5-C6-O7 10°; C4-C5-C8-C9 108° | 0.009
- 3: C1-C2-C3-C4 0°; C3-C4-C5-C6 122°; C4-C5-C6-O7 10°; C4-C5-C8-C9 113° | 0.009
- 4: C1-C2-C3-C4 -117°; C3-C4-C5-C6 125°; C4-C5-C6-O7 12°; C4-C5-C8-C9 107° | 0.010
- 5: C1-C2-C3-C4 0°; C3-C4-C5-C6 120°; C4-C5-C6-O7 -128°; C4-C5-C8-C9 -178° | 0.011

CC/C=C\[C@@H](C=O)c1ccc(F)cc1:

- 1: C1-C2-C3-C4 106°; C3-C4-C5-C6 172°; C4-C5-C6-O7 5°; C4-C5-C8-C9 129° | 0.000
- 2: C1-C2-C3-C4 -115°; C3-C4-C5-C6 72°; C4-C5-C6-O7 -112°; C4-C5-C8-C9 132° | 0.017
- 3: C1-C2-C3-C4 -104°; C3-C4-C5-C6 121°; C4-C5-C6-O7 -123°; C4-C5-C8-C9 13° | 0.027
- 4: C1-C2-C3-C4 112°; C3-C4-C5-C6 118°; C4-C5-C6-O7 -126°; C4-C5-C8-C9 14° | 0.029
- 5: C1-C2-C3-C4 -120°; C3-C4-C5-C6 139°; C4-C5-C6-O7 9°; C4-C5-C8-C9 114° | 0.037

CC/C=C/[C@@H](C=O)c1cccs1:

- 1: C1-C2-C3-C4 1°; C3-C4-C5-C6 -141°; C4-C5-C6-O7 -4°; C4-C5-C8-C9 112° | 0.000
- 2: C1-C2-C3-C4 -1°; C3-C4-C5-C6 110°; C4-C5-C6-O7 -118°; C4-C5-C8-C9 148° | 0.004
- 3: C1-C2-C3-C4 119°; C3-C4-C5-C6 123°; C4-C5-C6-O7 2°; C4-C5-C8-C9 119° | 0.012
- 4: C1-C2-C3-C4 117°; C3-C4-C5-C6 -129°; C4-C5-C6-O7 -98°; C4-C5-C8-C9 116° | 0.012
- 5: C1-C2-C3-C4 -117°; C3-C4-C5-C6 125°; C4-C5-C6-O7 3°; C4-C5-C8-C9 119° | 0.013

CC/C=C/CC=O:

- 1: C1-C2-C3-C4 120°; C3-C4-C5-C6 109°; C4-C5-C6-O7 116° | 0.000
- 2: C1-C2-C3-C4 -117°; C3-C4-C5-C6 109°; C4-C5-C6-O7 116° | 0.001
- 3: C1-C2-C3-C4 -2°; C3-C4-C5-C6 -109°; C4-C5-C6-O7 -115° | 0.005
- 4: C1-C2-C3-C4 -120°; C3-C4-C5-C6 127°; C4-C5-C6-O7 5° | 0.009
- 5: C1-C2-C3-C4 -118°; C3-C4-C5-C6 -23°; C4-C5-C6-O7 121° | 0.035

17
CC/C=C/CC=O conformer 1, 0.000 eV
C 1.3596 0.1388 2.2645
C 1.6817 0.0565 0.7745
C 0.5373 -0.4926 -0.0163
C -0.0860 0.1542 -1.0020
C -1.2608 -0.3911 -1.7606
C -2.5109 0.3665 -1.3863
O -3.1569 1.0391 -2.1509
H 0.5131 0.8012 2.4397
H 2.2112 0.5150 2.8291
H 1.1026 -0.8439 2.6603
H 1.9454 1.0432 0.3915
H 2.5558 -0.5840 0.6336
H 0.1978 -1.4905 0.2507
H 0.2433 1.1519 -1.2737
H -1.4095 -1.4401 -1.4939
H -1.1220 -0.3100 -2.8376
H -2.8017 0.2858 -0.3226

17
CC/C=C/CC=O conformer 2, 0.001 eV
C 2.6607 -0.2645 -0.8704
C 1.3577 0.5159 -1.0266
C 0.4130 0.2635 0.1051
C -0.7851 -0.3088 -0.0188
C -1.7310 -0.5467 1.1220
C -2.9166 0.3798 1.0093
O -4.0539 0.0153 0.8418
H 3.1562 -0.0118 0.0669
H 3.3486 -0.0429 -1.6847
H 2.4673 -1.3361 -0.8676
H 1.5834 1.5838 -1.0731
H 0.8737 0.2528 -1.9681
H 0.7561 0.5495 1.0964
H -1.1329 -0.6031 -1.0041
H -1.2226 -0.3320 2.0648
H -2.1006 -1.5710 1.1376
H -2.6740 1.4564 1.0694

17
CC/C=C/CC=O conformer 3, 0.005 eV
C 1.7520 -1.1942 1.1656
C 1.1944 -1.5252 -0.2086
C -0.0007 -0.7205 -0.6222
C -0.6122 0.2092 0.1132
C -1.7885 1.0114 -0.3638
C -1.3653 2.4404 -0.5988
O -1.7781 3.3873 0.0237
H 2.0694 -0.1534 1.2211
H 1.0083 -1.3600 1.9443
H 2.6139 -1.8200 1.3883
H 1.9736 -1.3930 -0.9640
H 0.9268 -2.5843 -0.2529
H -0.3957 -0.9344 -1.6113
H -0.2440 0.4469 1.1044
H -2.6015 1.0112 0.3609
H -2.1486 0.6038 -1.3109
H -0.6037 2.5747 -1.3890

17
CC/C=C/CC=O conformer 4, 0.009 eV
C -2.7176 0.6658 0.4918
C -1.7792 -0.3514 -0.1523
C -0.3765 -0.2160 0.3493
C 0.6792 0.0614 -0.4145
C 2.0687 0.2071 0.1118
C 3.0868 -0.6524 -0.5918
O 2.8565 -1.3415 -1.5540
H -2.4105 1.6817 0.2467
H -3.7428 0.5269 0.1520
H -2.7080 0.5679 1.5775
H -1.7870 -0.2376 -1.2371
H -2.1421 -1.3592 0.0635
H -0.2322 -0.3434 1.4196
H 0.5504 0.1766 -1.4845
H 2.4295 1.2381 0.0117
H 2.1172 -0.0193 1.1800
H 4.1075 -0.6047 -0.1697

CN(C)[C@@H](C=O)/C=C/B(O)O:

- 1: C1-N2-C4-C5 -174°; N2-C4-C5-O6 -136°; N2-C4-C7-C8 138°; C7-C8-B9-O10 -177°; C8-B9-O10-H22 1° | 0.000
- 2: C1-N2-C4-C5 -175°; N2-C4-C5-O6 -135°; N2-C4-C7-C8 136°; C7-C8-B9-O10 0°; C8-B9-O10-H22 180° | 0.108
- 3: C1-N2-C4-C5 61°; N2-C4-C5-O6 -105°; N2-C4-C7-C8 108°; C7-C8-B9-O10 178°; C8-B9-O10-H22 -180° | 0.279

CN(C)[C@@H](C=O)/C=C\C(C)(C)C:

- 1: C1-N2-C4-C5 62°; N2-C4-C5-O6 -132°; N2-C4-C7-C8 137°; C7-C8-C9-C10 179° | 0.000
- 2: C1-N2-C4-C5 162°; N2-C4-C5-O6 142°; N2-C4-C7-C8 110°; C7-C8-C9-C10 4° | 0.077
- 3: C1-N2-C4-C5 164°; N2-C4-C5-O6 158°; N2-C4-C7-C8 151°; C7-C8-C9-C10 -133° | 0.077
- 4: C1-N2-C4-C5 -177°; N2-C4-C5-O6 12°; N2-C4-C7-C8 136°; C7-C8-C9-C10 178° | 0.084
- 5: C1-N2-C4-C5 60°; N2-C4-C5-O6 13°; N2-C4-C7-C8 105°; C7-C8-C9-C10 -174° | 0.139